# Enthalpies of isomers of C11H17N3O3 (computed, gas phase, 298.15 K, ±1.1 kJ/mol)

isomer: enthalpy above the lowest of these (kJ/mol)
COC(=O)N(C(C)=O)[C@@]1(C#N)CNC[C@H](C)C1: 18
COC(=O)N(C(C)=O)[C@@]1(C#N)CNC[C@@H](C)C1: 0